## Interaction energies, computed (gas phase, molecules kept rigid in the shapes that they have in contact, zero with the same shapes far apart, machine-learned potential, ±0.4 kJ/mol)

### F[C@@H]1CS1 and Fc1ccccc1, S···C

| distance (Å) | energy (kJ/mol) |
| --- | --- |
| 3.36 | -8.0 |
| 3.56 | -16.1 |
| 3.76 | -17.9 |
| 3.96 | -16.9 |
| 4.16 | -14.8 |
| 4.46 | -11.5 |
| 4.76 | -8.6 |
| 5.26 | -5.3 |
| 5.76 | -3.3 |
| 6.76 | -1.5 |
| 7.76 | -0.9 |
| 9.76 | -0.3 |

### C#C[C@@H]1CC1=O and CC(=O)O, O···H

| distance (Å) | energy (kJ/mol) |
| --- | --- |
| 1.43 | -9.1 |
| 1.63 | -31.8 |
| 1.83 | -36.7 |
| 2.03 | -34.3 |
| 2.23 | -29.5 |
| 2.53 | -22.2 |
| 2.83 | -16.3 |
| 3.33 | -9.9 |
| 3.83 | -6.3 |
| 4.83 | -2.9 |
| 5.83 | -1.5 |
| 7.83 | -0.6 |

### CC(N)=O and O=S=O, O···S

| distance (Å) | energy (kJ/mol) |
| --- | --- |
| 2.19 | -20.6 |
| 2.39 | -33.9 |
| 2.59 | -37.0 |
| 2.79 | -35.1 |
| 2.99 | -31.0 |
| 3.29 | -24.1 |
| 3.59 | -18.0 |
| 4.09 | -11.0 |
| 4.59 | -7.0 |
| 5.59 | -3.1 |
| 6.59 | -1.6 |
| 8.59 | -0.7 |